Calculated positions (Å), relaxed molecules. Atoms in the order of the SMILES, hydrogens last

30
C9H19NSi
C -1.707 -0.435 2.288
N -0.368 -0.770 1.845
C -0.049 -0.651 0.610
C 1.401 -0.946 0.288
C 2.183 0.333 0.086
C 2.615 1.098 1.302
C 3.634 0.369 0.468
Si -1.176 -0.102 -0.842
C -1.549 1.726 -0.718
C -2.749 -1.113 -0.911
C -0.262 -0.427 -2.441
H -2.320 0.088 1.550
H -1.628 0.192 3.176
H -2.221 -1.349 2.584
H 1.824 -1.492 1.132
H 1.486 -1.574 -0.603
H 1.906 0.928 -0.775
H 2.349 0.672 2.259
H 2.608 2.176 1.262
H 4.060 -0.538 0.873
H 4.308 0.958 -0.137
H -2.116 2.055 -1.591
H -2.129 1.971 0.172
H -0.624 2.305 -0.681
H -3.422 -0.931 -0.075
H -2.516 -2.179 -0.927
H -3.287 -0.879 -1.832
H -0.880 -0.104 -3.282
H -0.058 -1.490 -2.573
H 0.686 0.106 -2.505

Bonds of each atom but hydrogen, with their lengths:
C1: N2 1.450, H12 1.093, H13 1.090, H14 1.090
N2: C1 1.450, C3 1.281
C3: N2 1.281, C4 1.514, Si8 1.918
C4: C3 1.514, C5 1.513, H15 1.091, H16 1.093
C5: C4 1.513, C6 1.500, C7 1.501, H17 1.083
C6: C5 1.500, C7 1.505, H18 1.081, H19 1.079
C7: C5 1.501, C6 1.505, H20 1.081, H21 1.080
Si8: C3 1.918, C9 1.870, C10 1.871, C11 1.870
C9: Si8 1.870, H22 1.092, H23 1.090, H24 1.092
C10: Si8 1.871, H25 1.089, H26 1.091, H27 1.092
C11: Si8 1.870, H28 1.092, H29 1.090, H30 1.089

Double bond: N2=C3

SMILES: C/N=C(/CC1CC1)[Si](C)(C)C


26
C11H10F3NS
C 5.157 0.885 3.250
S 4.305 2.158 2.303
C 2.994 1.226 1.656
C 2.004 1.740 0.904
C 0.955 0.894 0.387
N 0.013 1.363 -0.342
C -0.992 0.476 -0.764
C -1.433 0.564 -2.088
C -2.421 -0.285 -2.551
C -3.004 -1.212 -1.688
C -4.064 -2.126 -2.220
F -3.556 -3.035 -3.067
F -5.003 -1.456 -2.903
F -4.687 -2.802 -1.250
C -2.597 -1.286 -0.364
C -1.592 -0.443 0.098
H 6.026 1.361 3.695
H 4.518 0.499 4.040
H 5.489 0.080 2.600
H 3.008 0.166 1.884
H 1.961 2.793 0.659
H 1.010 -0.173 0.635
H -0.982 1.301 -2.736
H -2.753 -0.222 -3.579
H -3.066 -1.989 0.307
H -1.293 -0.477 1.136

Bonds of each atom but hydrogen, with their lengths:
C1: S2 1.801, H17 1.086, H18 1.087, H19 1.087
S2: C1 1.801, C3 1.734
C3: S2 1.734, C4 1.345, H20 1.084
C4: C3 1.345, C5 1.443, H21 1.082
C5: C4 1.443, N6 1.280, H22 1.097
N6: C5 1.280, C7 1.405
C7: N6 1.405, C8 1.398, C16 1.396
C8: C7 1.398, C9 1.383, H23 1.080
C9: C8 1.383, C10 1.394, H24 1.082
C10: C9 1.394, C11 1.497, C15 1.387
C11: C10 1.497, F12 1.342, F13 1.341, F14 1.336
F12: C11 1.342
F13: C11 1.341
F14: C11 1.336
C15: C10 1.387, C16 1.391, H25 1.079
C16: C7 1.396, C15 1.391, H26 1.081

Double bonds: C3=C4, C5=N6
Aromatic bonds: C7:C8, C7:C16, C8:C9, C9:C10, C10:C15, C15:C16

SMILES: CS/C=C/C=N/c1ccc(C(F)(F)F)cc1


26
C12H12OS
O -1.704 1.726 0.662
C -0.390 1.825 1.176
C 0.591 0.818 0.558
C 0.090 -0.592 0.805
C 0.383 -1.226 2.013
C -0.121 -2.489 2.295
C -0.935 -3.135 1.370
C -1.233 -2.513 0.164
C -0.722 -1.249 -0.119
C 0.868 1.107 -0.890
C 0.148 1.849 -1.786
C 0.733 1.873 -3.084
C 1.884 1.145 -3.153
S 2.262 0.429 -1.644
H -2.013 0.829 0.820
H -0.058 2.839 0.960
H -0.388 1.683 2.260
H 1.525 0.935 1.114
H 1.018 -0.727 2.735
H 0.121 -2.969 3.232
H -1.328 -4.119 1.585
H -1.860 -3.012 -0.562
H -0.941 -0.774 -1.066
H -0.775 2.343 -1.522
H 0.316 2.407 -3.924
H 2.529 0.995 -4.001

Bonds of each atom but hydrogen, with their lengths:
O1: C2 1.414, H15 0.962
C2: O1 1.414, C3 1.536, H16 1.089, H17 1.093
C3: C2 1.536, C4 1.517, C10 1.502, H18 1.093
C4: C3 1.517, C5 1.395, C9 1.395
C5: C4 1.395, C6 1.389, H19 1.083
C6: C5 1.389, C7 1.391, H20 1.080
C7: C6 1.391, C8 1.389, H21 1.081
C8: C7 1.389, C9 1.392, H22 1.081
C9: C4 1.395, C8 1.392, H23 1.082
C10: C3 1.502, C11 1.368, S14 1.724
C11: C10 1.368, C12 1.424, H24 1.080
C12: C11 1.424, C13 1.364, H25 1.079
C13: C12 1.364, S14 1.712, H26 1.076
S14: C10 1.724, C13 1.712

Aromatic bonds: C4:C5, C4:C9, C5:C6, C6:C7, C7:C8, C8:C9, C10:C11, C10:S14, C11:C12, C12:C13, C13:S14

SMILES: OC[C@@H](c1ccccc1)c1cccs1


21
C6H12O2S
C 1.135 2.617 0.971
S 1.363 0.980 0.275
O 1.280 0.044 1.436
C -0.190 0.930 -0.601
C -1.505 0.855 0.118
C -1.048 -0.302 -0.728
C -0.768 -1.633 -0.075
C 0.305 -2.461 -0.763
O 1.588 -1.869 -0.694
H 0.242 2.609 1.590
H 2.016 2.832 1.570
H 1.045 3.340 0.162
H -0.128 1.558 -1.482
H -1.452 0.689 1.186
H -2.307 1.495 -0.219
H -1.512 -0.382 -1.705
H -1.700 -2.206 -0.079
H -0.485 -1.483 0.967
H 0.079 -2.574 -1.825
H 0.320 -3.463 -0.321
H 1.721 -1.574 0.216

Bonds of each atom but hydrogen, with their lengths:
C1: S2 1.793, H10 1.087, H11 1.087, H12 1.089
S2: C1 1.793, O3 1.494, C4 1.784
O3: S2 1.494
C4: S2 1.784, C5 1.501, C6 1.507, H13 1.084
C5: C4 1.501, C6 1.504, H14 1.082, H15 1.080
C6: C4 1.507, C5 1.504, C7 1.509, H16 1.085
C7: C6 1.509, C8 1.520, H17 1.094, H18 1.090
C8: C7 1.520, O9 1.415, H19 1.092, H20 1.095
O9: C8 1.415, H21 0.966

Double bond: S2=O3

SMILES: C[S@@](=O)[C@@H]1C[C@@H]1CCO